# Computed conformers (gas phase, atoms numbered as in the SMILES, hydrogens last, machine-learned potential, ±0.1 kcal/mol)

## C#C[C@H]1C[C@H](C(C)C)CCC1=O

conformer	shape	relative energy (kcal/mol)
1	C4-C5-C6-C7 -66°	0.00
2	C4-C5-C6-C7 -179°	0.01
3	C4-C5-C6-C7 -68°	3.88
4	C4-C5-C6-C7 71°	4.28
5	C4-C5-C6-C7 -58°	4.30

## C#C[C@H]1C[C@@H](C(C)C)CCC1=O

conformer	shape	relative energy (kcal/mol)
1	C4-C5-C6-C7 57°	0.00
2	C4-C5-C6-C7 180°	0.03
3	C4-C5-C6-C7 -177°	2.84
4	C4-C5-C6-C7 -56°	2.85
5	C4-C5-C6-C7 -60°	2.90

## C#C[C@H]1C[C@H](C(F)(F)F)CCC1=O

conformer	shape	relative energy (kcal/mol)
1	C4-C5-C6-F7 -61°	0.00
2	C4-C5-C6-F7 -64°	2.92
3	C4-C5-C6-F7 -67°	3.23
4	C4-C5-C6-F7 63°	4.34

## C#C[C@H]1C[C@@H](C(F)(F)F)CCC1=O

conformer	shape	relative energy (kcal/mol)
1	C4-C5-C6-F7 -59°	0.00
2	C4-C5-C6-F7 -173°	2.94
3	C4-C5-C6-F7 76°	3.31